# Tautomeric equilibria, calculated (gas phase, 298.15 K, ±3 kJ/mol)

tautomer A                      tautomer B                      ΔH (A to B) (kJ/mol)  ΔG (A to B) (kJ/mol)
OC(=NCC(F)(F)F)C1=CC=CC(=S)C1   O=C(NCC(F)(F)F)c1cccc(S)c1      -157                  -157
OC(=NCC(F)(F)F)c1cccc(S)c1      O=C(NCC(F)(F)F)c1cccc(S)c1      -58                   -58
O=C(NCC(F)(F)F)C1=CC=CC(=S)C1   O=C(NCC(F)(F)F)c1cccc(S)c1      -104                  -104
OC(=NCC1CC1)c1cccc(Br)c1        O=C(NCC1CC1)c1cccc(Br)c1        -60                   -63
OC(=NCC1CC1)c1cccc(C(F)(F)F)c1  O=C(NCC1CC1)c1cccc(C(F)(F)F)c1  -58                   -59
OCc1cccc(C(O)=NCC2CC2)c1        O=C(NCC1CC1)c1cccc(CO)c1        -57                   -58
OC(=NCC1CC1)c1cccc(Cl)c1        O=C(NCC1CC1)c1cccc(Cl)c1        -56                   -58
O=C1C=CC=C(C(O)=NCC2CC2)C1      O=C(NCC1CC1)c1cccc(O)c1         -128                  -126
O=C1C=CC=C(C(=O)NCC2CC2)C1      O=C(NCC1CC1)c1cccc(O)c1         -76                   -73
OC(=NCC1CC1)c1cccc(O)c1         O=C(NCC1CC1)c1cccc(O)c1         -58                   -59